Conformers, computed (gas phase, atoms numbered as in the SMILES, hydrogens last, from a machine-learned potential, ±0.4 kJ/mol)

CC(=O)Nc1ccc2ccc(CN)cc2n1

conformer: shape | ΔE (kJ/mol)
1: C1-C2-N4-C5 -178°; C2-N4-C5-C6 1°; C10-C11-C12-N13 -52°; C11-C12-N13-H27 176° | 0.00
2: C1-C2-N4-C5 -177°; C2-N4-C5-C6 1°; C10-C11-C12-N13 -74°; C11-C12-N13-H27 -56° | 0.86
3: C1-C2-N4-C5 -178°; C2-N4-C5-C6 2°; C10-C11-C12-N13 74°; C11-C12-N13-H27 -61° | 0.87
4: C1-C2-N4-C5 -177°; C2-N4-C5-C6 2°; C10-C11-C12-N13 -166°; C11-C12-N13-H27 69° | 1.91
5: C1-C2-N4-C5 2°; C2-N4-C5-C6 179°; C10-C11-C12-N13 -51°; C11-C12-N13-H27 175° | 11.76

FC(F)(F)O[C@H]1C=COC1

1: F1-C2-O5-C6 -65°; C2-O5-C6-C7 154° | 0.00
2: F1-C2-O5-C6 -55°; C2-O5-C6-C7 93° | 0.69
3: F1-C2-O5-C6 -47°; C2-O5-C6-C7 -40° | 7.73